Calculated conformers (gas phase, atoms numbered as in the SMILES, hydrogens last, ±0.1 kcal/mol):

COC(=O)C=C=CCC=O:

| conformer | shape | ΔE (kcal/mol) |
| --- | --- | --- |
| 1 | C1-O2-C3-O4 1°; O2-C3-C5-C6 2°; C6-C7-C8-C9 -134°; C7-C8-C9-O10 -4° | 0.00 |
| 2 | C1-O2-C3-O4 0°; O2-C3-C5-C6 1°; C6-C7-C8-C9 -132°; C7-C8-C9-O10 -6° | 0.09 |
| 3 | C1-O2-C3-O4 1°; O2-C3-C5-C6 6°; C6-C7-C8-C9 17°; C7-C8-C9-O10 -133° | 0.72 |
| 4 | C1-O2-C3-O4 0°; O2-C3-C5-C6 -178°; C6-C7-C8-C9 -115°; C7-C8-C9-O10 133° | 1.02 |

NC(=O)c1cccc2cc([N+](=O)[O-])[nH]c12:

| conformer | shape | ΔE (kcal/mol) |
| --- | --- | --- |
| 1 | H16-N1-C2-O3 8°; N1-C2-C4-C5 -10°; C9-C10-N11-O12 1°; hydrogen bond N14-H···O3 2.13 Å | 0.00 |
| 2 | H16-N1-C2-O3 149°; N1-C2-C4-C5 153°; C9-C10-N11-O12 0° | 4.07 |

CC(=O)OCC(=O)c1ccc(C#N)cc1:

| conformer | shape | ΔE (kcal/mol) |
| --- | --- | --- |
| 1 | C1-C2-O4-C5 172°; C2-O4-C5-C6 -74°; O4-C5-C6-O7 -2°; C5-C6-C8-C9 -1° | 0.00 |
| 2 | C1-C2-O4-C5 -179°; C2-O4-C5-C6 60°; O4-C5-C6-O7 -152°; C5-C6-C8-C9 26° | 0.89 |
| 3 | C1-C2-O4-C5 -178°; C2-O4-C5-C6 -127°; O4-C5-C6-O7 -124°; C5-C6-C8-C9 -161° | 1.15 |
| 4 | C1-C2-O4-C5 177°; C2-O4-C5-C6 126°; O4-C5-C6-O7 121°; C5-C6-C8-C9 163° | 1.46 |